# Conformers, computed (isolated molecules, atoms numbered as in the SMILES, hydrogens last, machine-learned potential, ±0.4 kJ/mol)

## OCc1cccc2cc[nH]c12

conformer: shape | ΔE (kJ/mol)
1: H12-O1-C2-C3 59°; O1-C2-C3-C4 -136° | 0.0
2: H12-O1-C2-C3 -180°; O1-C2-C3-C4 179°; hydrogen bond N10-H···O1 2.09 Å | 9.7

## Oc1cc2cccc(F)c2[nH]1

conformer: shape; ΔE (kJ/mol)
1: H12-O1-C2-C3 0°; 0.0
2: H12-O1-C2-C3 -178°; 13.5

## Oc1cccc2cc(-c3ccccc3)[nH]c12

conformer: shape | ΔE (kJ/mol)
1: H17-O1-C2-C3 1°; C7-C8-C9-C10 -27° | 0.0
2: H17-O1-C2-C3 -144°; C7-C8-C9-C10 153° | 12.7